# Calculated dissociation curves (gas phase, molecules kept rigid in the shapes that they have in contact, zero with the same shapes far apart, from a machine-learned potential, ±0.4 kJ/mol)

## C=CC[P@@H]C=O and chlorobenzene (Clc1ccccc1), P···C

{"distance_angstrom": 3.52, "energy_kj_per_mol": -13.1}
{"distance_angstrom": 3.72, "energy_kj_per_mol": -22.1}
{"distance_angstrom": 3.92, "energy_kj_per_mol": -24.1}
{"distance_angstrom": 4.12, "energy_kj_per_mol": -22.8}
{"distance_angstrom": 4.32, "energy_kj_per_mol": -20.3}
{"distance_angstrom": 4.62, "energy_kj_per_mol": -15.9}
{"distance_angstrom": 4.92, "energy_kj_per_mol": -12.2}
{"distance_angstrom": 5.42, "energy_kj_per_mol": -7.7}
{"distance_angstrom": 5.92, "energy_kj_per_mol": -5.0}
{"distance_angstrom": 6.92, "energy_kj_per_mol": -2.4}
{"distance_angstrom": 7.92, "energy_kj_per_mol": -1.3}
{"distance_angstrom": 9.92, "energy_kj_per_mol": -0.5}

## C=C(C)[SiH2]CCl and benzene (c1ccccc1), Cl···C

{"distance_angstrom": 3.29, "energy_kj_per_mol": -9.7}
{"distance_angstrom": 3.49, "energy_kj_per_mol": -17.9}
{"distance_angstrom": 3.69, "energy_kj_per_mol": -19.9}
{"distance_angstrom": 3.89, "energy_kj_per_mol": -18.8}
{"distance_angstrom": 4.09, "energy_kj_per_mol": -16.6}
{"distance_angstrom": 4.39, "energy_kj_per_mol": -12.9}
{"distance_angstrom": 4.69, "energy_kj_per_mol": -9.7}
{"distance_angstrom": 5.19, "energy_kj_per_mol": -5.9}
{"distance_angstrom": 5.69, "energy_kj_per_mol": -3.7}
{"distance_angstrom": 6.69, "energy_kj_per_mol": -1.5}
{"distance_angstrom": 7.69, "energy_kj_per_mol": -0.7}
{"distance_angstrom": 9.69, "energy_kj_per_mol": -0.2}

## O=C(CO)CF and dimethyl ether (COC), C···O

{"distance_angstrom": 2.38, "energy_kj_per_mol": -12.8}
{"distance_angstrom": 2.58, "energy_kj_per_mol": -24.8}
{"distance_angstrom": 2.78, "energy_kj_per_mol": -27.5}
{"distance_angstrom": 2.98, "energy_kj_per_mol": -26.0}
{"distance_angstrom": 3.18, "energy_kj_per_mol": -22.8}
{"distance_angstrom": 3.48, "energy_kj_per_mol": -17.6}
{"distance_angstrom": 3.78, "energy_kj_per_mol": -13.1}
{"distance_angstrom": 4.28, "energy_kj_per_mol": -8.0}
{"distance_angstrom": 4.78, "energy_kj_per_mol": -5.0}
{"distance_angstrom": 5.78, "energy_kj_per_mol": -2.2}
{"distance_angstrom": 6.78, "energy_kj_per_mol": -1.1}
{"distance_angstrom": 8.78, "energy_kj_per_mol": -0.4}

## C=C=C[SiH3] and ethanol (CCO), Si···C

{"distance_angstrom": 3.60, "energy_kj_per_mol": -11.2}
{"distance_angstrom": 3.80, "energy_kj_per_mol": -14.9}
{"distance_angstrom": 4.00, "energy_kj_per_mol": -15.8}
{"distance_angstrom": 4.20, "energy_kj_per_mol": -15.1}
{"distance_angstrom": 4.40, "energy_kj_per_mol": -13.7}
{"distance_angstrom": 4.70, "energy_kj_per_mol": -10.9}
{"distance_angstrom": 5.00, "energy_kj_per_mol": -8.2}
{"distance_angstrom": 5.50, "energy_kj_per_mol": -4.6}
{"distance_angstrom": 6.00, "energy_kj_per_mol": -2.4}
{"distance_angstrom": 7.00, "energy_kj_per_mol": -0.5}
{"distance_angstrom": 8.00, "energy_kj_per_mol": 0.0}
{"distance_angstrom": 10.00, "energy_kj_per_mol": 0.0}

## N-methylacetamide (CNC(C)=O) and dimethyl sulfone (CS(C)(=O)=O), H···O

{"distance_angstrom": 1.52, "energy_kj_per_mol": -26.6}
{"distance_angstrom": 1.72, "energy_kj_per_mol": -50.7}
{"distance_angstrom": 1.92, "energy_kj_per_mol": -56.2}
{"distance_angstrom": 2.12, "energy_kj_per_mol": -53.4}
{"distance_angstrom": 2.32, "energy_kj_per_mol": -47.4}
{"distance_angstrom": 2.62, "energy_kj_per_mol": -37.5}
{"distance_angstrom": 2.92, "energy_kj_per_mol": -29.0}
{"distance_angstrom": 3.42, "energy_kj_per_mol": -19.1}
{"distance_angstrom": 3.92, "energy_kj_per_mol": -12.9}
{"distance_angstrom": 4.92, "energy_kj_per_mol": -6.7}
{"distance_angstrom": 5.92, "energy_kj_per_mol": -3.9}
{"distance_angstrom": 7.92, "energy_kj_per_mol": -1.8}

## C#C/C(C)=C/F and dimethyl ether (COC), C···O

{"distance_angstrom": 2.85, "energy_kj_per_mol": -6.1}
{"distance_angstrom": 3.05, "energy_kj_per_mol": -14.6}
{"distance_angstrom": 3.25, "energy_kj_per_mol": -16.5}
{"distance_angstrom": 3.45, "energy_kj_per_mol": -15.4}
{"distance_angstrom": 3.65, "energy_kj_per_mol": -13.4}
{"distance_angstrom": 3.95, "energy_kj_per_mol": -10.0}
{"distance_angstrom": 4.25, "energy_kj_per_mol": -7.2}
{"distance_angstrom": 4.75, "energy_kj_per_mol": -4.1}
{"distance_angstrom": 5.25, "energy_kj_per_mol": -2.4}
{"distance_angstrom": 6.25, "energy_kj_per_mol": -0.9}
{"distance_angstrom": 7.25, "energy_kj_per_mol": -0.4}
{"distance_angstrom": 9.25, "energy_kj_per_mol": -0.1}